Conformers, calculated (gas phase, atoms numbered as in the SMILES, hydrogens last, machine-learned potential, ±0.1 kcal/mol):

**O=C[C@H]1C[N@@]1Cc1ccccc1**

conformer	shape	relative energy (kcal/mol)
1	O1-C2-C3-C4 -17°; C4-N5-C6-C7 149°; N5-C6-C7-C8 -127°	0.00
2	O1-C2-C3-C4 141°; C4-N5-C6-C7 141°; N5-C6-C7-C8 42°	1.13
3	O1-C2-C3-C4 -22°; C4-N5-C6-C7 -85°; N5-C6-C7-C8 133°	1.22
4	O1-C2-C3-C4 146°; C4-N5-C6-C7 -94°; N5-C6-C7-C8 134°	1.65

**C=C[C@H]1Cc2cc3c(cc2O1)C[C@H](SC)CC3**

conformer	shape	relative energy (kcal/mol)
1	C1-C2-C3-C4 118°; C12-C13-S14-C15 167°	0.00
2	C1-C2-C3-C4 -113°; C12-C13-S14-C15 167°	0.07
3	C1-C2-C3-C4 119°; C12-C13-S14-C15 63°	0.09
4	C1-C2-C3-C4 -115°; C12-C13-S14-C15 166°	0.35
5	C1-C2-C3-C4 -115°; C12-C13-S14-C15 64°	0.43

**C=C[C@H]1Cc2cc3c(cc2O1)C[C@@H](SC)CC3**

conformer	shape	relative energy (kcal/mol)
1	C1-C2-C3-C4 119°; C12-C13-S14-C15 -166°	0.00
2	C1-C2-C3-C4 119°; C12-C13-S14-C15 -65°	0.07
3	C1-C2-C3-C4 -114°; C12-C13-S14-C15 -63°	0.10
4	C1-C2-C3-C4 -115°; C12-C13-S14-C15 -65°	0.43
5	C1-C2-C3-C4 -113°; C12-C13-S14-C15 -166°	0.59